**Proton affinities (computed, isolated molecules, 298.15 K, ±0.5 kcal/mol)**

CC(=O)OC(C)C1CC1:

ion formed: atom | proton affinity (kcal/mol)
CC(=[OH+])OC(C)C1CC1: O | 203.1
CC(=O)[OH+]C(C)C1CC1: O | 187.3

C#CCC[SiH2]N:

C#CCC[SiH2][NH3+]: N | 218.7

N#CCCCl:

[NH+]#CCCCl: N | 186.0

N#CN1CCOC(F)C1:

[NH+]#CN1CCOC(F)C1: N | 202.8
N#C[NH+]1CCOC(F)C1: N | 186.9
N#CN1CC[OH+]C(F)C1: O | 174.3

CC(=O)NCOCC=O:

CC(=[OH+])NCOCC=O: O | 215.9

COC(=O)C(F)Cl:

COC(=[OH+])C(F)Cl: O | 187.2
C[OH+]C(=O)C(F)Cl: O | 167.6

NNc1nnnn1CO:

NNc1[nH+]nnn1CO: N | 215.0
NNc1n[nH+]nn1CO: N | 214.5
[NH3+]Nc1nnnn1CO: N | 201.1
N[NH2+]c1nnnn1CO: N | 191.3

CC1CCCC(N)C1:

CC1CCCC([NH3+])C1: N | 223.7